Geometry (calculated, gas phase, Å, at the energy minimum)

C/N=C(/CCCO)[N+](=O)[O-], C5H10N2O3

Rotational constants (GHz): 2.011, 0.986, 0.786

20
C/N=C(/CCCO)[N+](=O)[O-] C5H10N2O3
C -0.23 -0.84 0.01
O -2.31 -0.29 0.86
H -0.65 -0.17 -3.01
H 0.98 2.88 0.79
H 0.35 -1.19 2.02
H 1.40 1.07 2.34
H -0.34 1.16 2.08
H -1.82 -1.07 -2.02
N -1.64 -1.19 0.37
H -0.46 -1.90 -2.79
C 0.61 0.92 1.61
H 1.65 -0.82 0.90
C 0.83 1.87 0.43
O 1.97 1.53 -0.34
C -0.77 -0.98 -2.30
O -2.02 -2.33 0.14
N 0.13 -0.75 -1.19
H -0.07 1.88 -0.20
C 0.64 -0.55 1.19
H 1.73 0.77 -0.88

C/N=C(\CCCO)[N+](=O)[O-], C5H10N2O3

Rotational constants (GHz): 1.637, 1.076, 0.828

20
C/N=C(\CCCO)[N+](=O)[O-] C5H10N2O3
H 0.41 0.43 1.78
C 0.24 -2.37 -0.77
N 1.97 0.89 -0.80
H -0.11 -2.53 -1.80
C -0.63 0.74 1.63
O -1.49 -0.39 1.63
C -0.50 0.52 -0.89
H -0.57 1.09 -1.82
H 0.71 -3.28 -0.43
H -0.89 1.43 2.44
H -0.10 2.30 0.27
O 1.83 1.85 -1.55
C 0.85 -0.12 -0.81
H -1.79 1.83 0.21
H -1.25 -0.27 -0.92
O 2.91 0.71 -0.05
C -0.78 1.45 0.30
H -1.44 -0.81 2.48
H -0.62 -2.14 -0.14
N 1.23 -1.31 -0.76